Conformers (calculated, gas phase, atoms numbered as in the SMILES, hydrogens last, from a machine-learned potential, ±0.4 kJ/mol)

**COCN(C=O)CB(O)O**

conformer: shape | relative energy (kJ/mol)
1: C1-O2-C3-N4 -67°; O2-C3-N4-C5 108°; C3-N4-C5-O6 -172°; C3-N4-C7-B8 105°; N4-C7-B8-O9 50°; hydrogen bond O9-H···O6 1.85 Å | 0.00
2: C1-O2-C3-N4 -68°; O2-C3-N4-C5 -79°; C3-N4-C5-O6 178°; C3-N4-C7-B8 120°; N4-C7-B8-O9 -128°; hydrogen bond O10-H···O6 1.82 Å | 7.59
3: C1-O2-C3-N4 175°; O2-C3-N4-C5 103°; C3-N4-C5-O6 -171°; C3-N4-C7-B8 99°; N4-C7-B8-O9 58°; hydrogen bond O9-H···O6 1.92 Å | 20.87
4: C1-O2-C3-N4 -176°; O2-C3-N4-C5 -100°; C3-N4-C5-O6 179°; C3-N4-C7-B8 116°; N4-C7-B8-O9 54°; hydrogen bond O9-H···O6 1.86 Å | 21.74
5: C1-O2-C3-N4 -175°; O2-C3-N4-C5 -97°; C3-N4-C5-O6 173°; C3-N4-C7-B8 161°; N4-C7-B8-O9 129° | 28.44

**C[C@@H](CO)[C@@H]1N[C@@H]2CCN(C[C@H](C(N)=O)c3ccccc3)[C@H]12**

1: C1-C2-C3-O4 -165°; C2-C3-O4-H29 -67°; C1-C2-C5-N6 -59°; C9-N10-C11-C12 -147°; N10-C11-C12-C13 -65°; hydrogen bond O4-H···N10 1.75 Å; hydrogen bond N14-H···O4 2.11 Å | 0.00
2: C1-C2-C3-O4 -165°; C2-C3-O4-H29 -45°; C1-C2-C5-N6 -171°; C9-N10-C11-C12 -76°; N10-C11-C12-C13 -68°; hydrogen bond O4-H···N6 1.99 Å; hydrogen bond N14-H···N10 2.00 Å | 11.08
3: C1-C2-C3-O4 -164°; C2-C3-O4-H29 -42°; C1-C2-C5-N6 -171°; C9-N10-C11-C12 -98°; N10-C11-C12-C13 -170°; hydrogen bond O4-H···N6 1.98 Å | 16.70
4: C1-C2-C3-O4 -170°; C2-C3-O4-H29 -28°; C1-C2-C5-N6 -92°; C9-N10-C11-C12 -89°; N10-C11-C12-C13 -85°; hydrogen bond O4-H···N10 1.78 Å | 18.51
5: C1-C2-C3-O4 60°; C2-C3-O4-H29 48°; C1-C2-C5-N6 -78°; C9-N10-C11-C12 -111°; N10-C11-C12-C13 66°; hydrogen bond O4-H···N6 1.97 Å | 21.74

**C[C@@H](CO)[C@H]1N[C@@H]2CCN(C[C@@H](C(N)=O)c3ccccc3)[C@H]12**

1: C1-C2-C3-O4 174°; C2-C3-O4-H29 -63°; C1-C2-C5-N6 56°; C9-N10-C11-C12 -159°; N10-C11-C12-C13 71°; hydrogen bond O4-H···N10 2.21 Å; hydrogen bond N14-H···O4 2.17 Å | 0.00
2: C1-C2-C3-O4 -64°; C2-C3-O4-H29 70°; C1-C2-C5-N6 62°; C9-N10-C11-C12 71°; N10-C11-C12-C13 67°; hydrogen bond N14-H···N10 1.98 Å | 21.74
3: C1-C2-C3-O4 61°; C2-C3-O4-H29 76°; C1-C2-C5-N6 66°; C9-N10-C11-C12 -70°; N10-C11-C12-C13 -177° | 24.20
4: C1-C2-C3-O4 -60°; C2-C3-O4-H29 69°; C1-C2-C5-N6 65°; C9-N10-C11-C12 165°; N10-C11-C12-C13 -180° | 25.03
5: C1-C2-C3-O4 -165°; C2-C3-O4-H29 -175°; C1-C2-C5-N6 -42°; C9-N10-C11-C12 172°; N10-C11-C12-C13 78° | 26.94

**C=C(C)CC(=O)SCC1CC1**

1: C1-C2-C4-C5 -111°; C2-C4-C5-O6 -79°; C4-C5-S7-C8 -175°; C5-S7-C8-C9 94°; S7-C8-C9-C10 -84° | 0.00
2: C1-C2-C4-C5 106°; C2-C4-C5-O6 73°; C4-C5-S7-C8 178°; C5-S7-C8-C9 97°; S7-C8-C9-C10 -83° | 0.70
3: C1-C2-C4-C5 110°; C2-C4-C5-O6 78°; C4-C5-S7-C8 178°; C5-S7-C8-C9 81°; S7-C8-C9-C10 82° | 1.33
4: C1-C2-C4-C5 110°; C2-C4-C5-O6 79°; C4-C5-S7-C8 178°; C5-S7-C8-C9 -179°; S7-C8-C9-C10 151° | 4.10
5: C1-C2-C4-C5 -6°; C2-C4-C5-O6 82°; C4-C5-S7-C8 176°; C5-S7-C8-C9 -76°; S7-C8-C9-C10 -79° | 5.30

**CCO[C@@H](O)c1nnon1**

1: C1-C2-O3-C4 179°; C2-O3-C4-O5 69°; O3-C4-O5-H17 64°; O3-C4-C6-N7 -76° | 0.00
2: C1-C2-O3-C4 83°; C2-O3-C4-O5 71°; O3-C4-O5-H17 61°; O3-C4-C6-N7 -75° | 3.85
3: C1-C2-O3-C4 -101°; C2-O3-C4-O5 67°; O3-C4-O5-H17 64°; O3-C4-C6-N7 -78° | 5.80
4: C1-C2-O3-C4 -96°; C2-O3-C4-O5 70°; O3-C4-O5-H17 70°; O3-C4-C6-N7 75° | 7.87
5: C1-C2-O3-C4 166°; C2-O3-C4-O5 -63°; O3-C4-O5-H17 -62°; O3-C4-C6-N7 -76° | 10.22

**O=C(O)CCc1cccc(Cl)c1**

1: O1-C2-O3-H13 -1°; O1-C2-C4-C5 -25°; C2-C4-C5-C6 -71°; C4-C5-C6-C7 96° | 0.00
2: O1-C2-O3-H13 1°; O1-C2-C4-C5 25°; C2-C4-C5-C6 71°; C4-C5-C6-C7 83° | 0.48
3: O1-C2-O3-H13 0°; O1-C2-C4-C5 0°; C2-C4-C5-C6 -180°; C4-C5-C6-C7 90° | 1.87
4: O1-C2-O3-H13 0°; O1-C2-C4-C5 132°; C2-C4-C5-C6 -60°; C4-C5-C6-C7 -78° | 4.41
5: O1-C2-O3-H13 0°; O1-C2-C4-C5 130°; C2-C4-C5-C6 -62°; C4-C5-C6-C7 99° | 4.88